Computed geometry (isolated molecules, Å, at the energy minimum)

15
C6H6ClNO
C -0.336 -1.420 -1.696
H 0.092 0.315 3.474
O -0.567 -0.169 1.573
C -0.198 0.201 0.315
H 1.892 1.900 2.170
Cl 1.306 -1.973 -1.486
H -0.961 -2.197 -2.109
H -2.006 -0.558 -0.589
H -1.297 0.020 -2.770
C 1.132 1.270 1.744
C 0.834 1.079 0.356
N -0.514 -0.057 -2.133
H 1.315 1.518 -0.499
C 0.257 0.496 2.429
C -0.948 -0.426 -0.778
SMILES: Cl[C@@H]1N[C@@H]1c1ccco1

20
C6H12O2
H -1.326 0.263 -2.420
H -0.594 1.445 2.425
H -0.619 1.818 0.704
H 0.836 1.592 -3.137
H 0.963 -1.947 2.099
C -0.256 0.130 -2.622
H 0.870 -1.504 -0.340
C 0.324 -0.079 1.192
H 1.318 0.367 1.256
H -1.722 0.602 1.365
H 0.318 -0.769 3.243
C 0.204 -1.177 2.240
C 0.175 -0.668 -0.207
H -0.776 -1.656 2.185
H -0.829 -1.078 -0.349
H -0.121 -0.902 -2.961
O 1.282 1.209 -1.201
O 0.189 1.033 -3.589
C -0.712 1.013 1.431
C 0.477 0.308 -1.314
SMILES: CC(C)CC(=O)CO